## Conformers of CC(=O)C[C@H]1C[N@]1N (calculated, gas phase, atoms numbered as in the SMILES, hydrogens last, ±0.4 kJ/mol)

{"conformer": "1", "shape": "C1-C2-C4-C5 169°; C2-C4-C5-C6 -146°; C6-N7-N8-H17 -145°", "delta_e_kj_per_mol": 0.00}
{"conformer": "2", "shape": "C1-C2-C4-C5 88°; C2-C4-C5-C6 -148°; C6-N7-N8-H17 95°", "delta_e_kj_per_mol": 4.00}
{"conformer": "3", "shape": "C1-C2-C4-C5 -99°; C2-C4-C5-C6 -35°; C6-N7-N8-H17 89°", "delta_e_kj_per_mol": 5.36}
{"conformer": "4", "shape": "C1-C2-C4-C5 -179°; C2-C4-C5-C6 89°; C6-N7-N8-H17 89°", "delta_e_kj_per_mol": 6.79}
{"conformer": "5", "shape": "C1-C2-C4-C5 -80°; C2-C4-C5-C6 90°; C6-N7-N8-H17 93°", "delta_e_kj_per_mol": 8.31}